**Calculated vibrations (isolated molecules, harmonic)**

CNC[C@@H]1CO[C@@]2(Cl)[C@H]1C[C@@]2(O)Cl, C8H13Cl2NO2

Frequencies (harmonic, cm-1): 56, 82, 94, 135, 145, 163, 189, 231, 249, 288, 298, 323, 344, 360, 386, 414, 424, 513, 561, 577, 653, 656, 747, 800, 814, 871, 906, 921, 934, 989, 996, 1048, 1075, 1101, 1103, 1140, 1150, 1165, 1184, 1196, 1208, 1210, 1250, 1280, 1285, 1292, 1306, 1351, 1361, 1377, 1410, 1448, 1462, 1480, 1492, 1501, 1505, 1519, 1526, 2950, 2978, 3025, 3034, 3075, 3080, 3091, 3105, 3130, 3156, 3179, 3512, 3738
Zero-point energy: 5.740 eV
Entropy at 298.15 K (vibrations below 60 cm^-1 counted as 60): 477.9 J/(mol K)
Rotational constants (GHz): 1.088, 0.367, 0.321

CNC[C@@H]1CO[C@@]2(Cl)[C@H]1C[C@]2(O)Cl, C8H13Cl2NO2

Frequencies (harmonic, cm-1): 57, 77, 97, 125, 145, 172, 193, 218, 249, 257, 296, 329, 352, 379, 400, 414, 429, 514, 521, 586, 642, 689, 791, 805, 833, 885, 910, 922, 960, 980, 997, 1008, 1073, 1097, 1102, 1122, 1148, 1174, 1183, 1196, 1212, 1215, 1250, 1257, 1281, 1291, 1306, 1351, 1364, 1368, 1412, 1456, 1462, 1480, 1491, 1500, 1504, 1518, 1526, 2950, 2977, 3035, 3040, 3080, 3081, 3090, 3114, 3129, 3155, 3190, 3514, 3804
Zero-point energy: 5.749 eV
Entropy at 298.15 K (vibrations below 60 cm^-1 counted as 60): 478.1 J/(mol K)
Rotational constants (GHz): 1.387, 0.331, 0.308